## Calculated reaction enthalpies from bond strengths (gas phase, 298.15 K, bond dissociation enthalpies in kcal/mol, machine-learned potential, ±0.5 kcal/mol)

CNc1nn[nH]n1 + hydrogen chloride, Cl -> CNCl + c1nn[nH]n1: ΔH 34.6 kcal/mol
  broken: N-C in CNc1nn[nH]n1 113.0, Cl-H in hydrogen chloride, Cl 103.0
  formed: N-Cl in CNCl 59.5, C-H in c1nn[nH]n1 121.9

CNc1nnc(F)o1 + water, O -> Oc1nnc(F)o1 + methylamine, CN: ΔH 10.9 kcal/mol
  broken: C-N in CNc1nnc(F)o1 114.8, O-H in water, O 118.6
  formed: C-O in Oc1nnc(F)o1 123.0, N-H in methylamine, CN 99.5